## Heats of reaction (calculated, isolated molecules, 298.15 K, machine-learned potential, ±0.6 kcal/mol)

reaction	type	reaction enthalpy (kcal/mol)	ΔG (kcal/mol)
CCc1ccc(N)cc1 + chlorine, ClCl = CCc1ccc(N)c(Cl)c1 + hydrogen chloride, Cl	chlorination of the aromatic ring	-30.8	-30.1
ethylbenzene, CCc1ccccc1 + chlorine, ClCl = ClCCc1ccccc1 + hydrogen chloride, Cl	chlorination of a saturated carbon	-28.9	-28.6
2-ethylfuran, CCc1ccco1 + nitric acid, O[N+](=O)[O-] = CCc1occc1[N+](=O)[O-] + water, O	nitration of the aromatic ring with nitric acid	-28.9	-27.4
CCc1ccncc1 + methane, C = ethane, CC + Cc1ccncc1	exchange of groups with methane	2.5	1.3
CN(C)CCBr + chlorine, ClCl = CN(C)C(Cl)CBr + hydrogen chloride, Cl	chlorination of a saturated carbon	-35.6	-34.8
CN(C)CCCF + methane, C = CCCF + trimethylamine, CN(C)C	exchange of groups with methane	3.7	2.4
CN(C)CCCN + chlorine, ClCl = CN(C)C(Cl)CCN + hydrogen chloride, Cl	chlorination of a saturated carbon	-36.4	-36.5
CN(C)CCCO = CN(C)CCC=O + hydrogen, [H][H]	loss of hydrogen from the alcohol	19.7	10.1